Conformers, calculated (gas phase, atoms numbered as in the SMILES, hydrogens last, from a machine-learned potential, ±0.4 kJ/mol):

CC[P@@](C)c1cnn(C(=O)Oc2ccc(S(C)(=O)=O)cn2)c1:

| conformer | shape | energy above the lowest (kJ/mol) |
| --- | --- | --- |
| 1 | C1-C2-P3-C4 -172°; C2-P3-C5-C6 -52°; N7-N8-C9-O10 -179°; N8-C9-O11-C12 -171°; C9-O11-C12-C13 -114° | 0.0 |
| 2 | C1-C2-P3-C4 -171°; C2-P3-C5-C6 86°; N7-N8-C9-O10 170°; N8-C9-O11-C12 -60°; C9-O11-C12-C13 159° | 2.2 |
| 3 | C1-C2-P3-C4 74°; C2-P3-C5-C6 -48°; N7-N8-C9-O10 -178°; N8-C9-O11-C12 -171°; C9-O11-C12-C13 -114° | 3.3 |
| 4 | C1-C2-P3-C4 -173°; C2-P3-C5-C6 87°; N7-N8-C9-O10 178°; N8-C9-O11-C12 171°; C9-O11-C12-C13 114° | 3.4 |

CC[P@@](C)c1nc(C(=O)O[C@@H]2[C@H](N)C[C@@H]2O[C@@H](C)OC)no1:

| conformer | shape | energy above the lowest (kJ/mol) |
| --- | --- | --- |
| 1 | C1-C2-P3-C4 76°; C2-P3-C5-N6 -128°; N6-C7-C8-O9 -180°; C7-C8-O10-C11 -173°; C8-O10-C11-C12 -179° | 0.0 |
| 2 | C1-C2-P3-C4 178°; C2-P3-C5-N6 -130°; N6-C7-C8-O9 -7°; C7-C8-O10-C11 173°; C8-O10-C11-C12 -71° | 4.4 |
| 3 | C1-C2-P3-C4 180°; C2-P3-C5-N6 26°; N6-C7-C8-O9 178°; C7-C8-O10-C11 -179°; C8-O10-C11-C12 -93° | 4.7 |
| 4 | C1-C2-P3-C4 78°; C2-P3-C5-N6 42°; N6-C7-C8-O9 3°; C7-C8-O10-C11 -174°; C8-O10-C11-C12 163° | 5.3 |
| 5 | C1-C2-P3-C4 -175°; C2-P3-C5-N6 -106°; N6-C7-C8-O9 -7°; C7-C8-O10-C11 -171°; C8-O10-C11-C12 160° | 5.6 |

CC[P@@](C)c1nc(C(=O)O[C@@H]2[C@H](N)C[C@@H]2O[C@H](C)OC)no1:

| conformer | shape | energy above the lowest (kJ/mol) |
| --- | --- | --- |
| 1 | C1-C2-P3-C4 178°; C2-P3-C5-N6 29°; N6-C7-C8-O9 -16°; C7-C8-O10-C11 -172°; C8-O10-C11-C12 -171° | 0.0 |
| 2 | C1-C2-P3-C4 -171°; C2-P3-C5-N6 -41°; N6-C7-C8-O9 -7°; C7-C8-O10-C11 -174°; C8-O10-C11-C12 162° | 3.8 |
| 3 | C1-C2-P3-C4 77°; C2-P3-C5-N6 32°; N6-C7-C8-O9 -6°; C7-C8-O10-C11 -175°; C8-O10-C11-C12 167° | 5.1 |
| 4 | C1-C2-P3-C4 -42°; C2-P3-C5-N6 39°; N6-C7-C8-O9 -6°; C7-C8-O10-C11 -173°; C8-O10-C11-C12 -177° | 6.1 |
| 5 | C1-C2-P3-C4 -46°; C2-P3-C5-N6 -128°; N6-C7-C8-O9 0°; C7-C8-O10-C11 179°; C8-O10-C11-C12 -93° | 6.7 |

CC[P@@](C)c1nc(C(=O)O[C@H]2[C@@H](N)C[C@H]2O[C@@H](C)OC)no1:

| conformer | shape | energy above the lowest (kJ/mol) |
| --- | --- | --- |
| 1 | C1-C2-P3-C4 -44°; C2-P3-C5-N6 44°; N6-C7-C8-O9 23°; C7-C8-O10-C11 171°; C8-O10-C11-C12 172° | 0.0 |
| 2 | C1-C2-P3-C4 -45°; C2-P3-C5-N6 -132°; N6-C7-C8-O9 18°; C7-C8-O10-C11 173°; C8-O10-C11-C12 171° | 0.8 |
| 3 | C1-C2-P3-C4 -40°; C2-P3-C5-N6 36°; N6-C7-C8-O9 -3°; C7-C8-O10-C11 171°; C8-O10-C11-C12 -166° | 1.1 |
| 4 | C1-C2-P3-C4 76°; C2-P3-C5-N6 -126°; N6-C7-C8-O9 4°; C7-C8-O10-C11 174°; C8-O10-C11-C12 178° | 4.9 |
| 5 | C1-C2-P3-C4 -180°; C2-P3-C5-N6 -121°; N6-C7-C8-O9 158°; C7-C8-O10-C11 -180°; C8-O10-C11-C12 82° | 8.1 |